**Conformers, calculated (gas phase, atoms numbered as in the SMILES, hydrogens last, ±0.4 kJ/mol)**

OCc1ccnc(CF)c1Cl:

| conformer | shape | relative energy (kJ/mol) |
| --- | --- | --- |
| 1 | H12-O1-C2-C3 178°; O1-C2-C3-C4 -1°; N6-C7-C8-F9 -110° | 0.0 |
| 2 | H12-O1-C2-C3 -78°; O1-C2-C3-C4 -6°; N6-C7-C8-F9 110° | 1.2 |
| 3 | H12-O1-C2-C3 -70°; O1-C2-C3-C4 -108°; N6-C7-C8-F9 -112° | 1.8 |
| 4 | H12-O1-C2-C3 -179°; O1-C2-C3-C4 0°; N6-C7-C8-F9 1° | 7.2 |
| 5 | H12-O1-C2-C3 -77°; O1-C2-C3-C4 -6°; N6-C7-C8-F9 1° | 8.1 |

OCc1ccnc(Cc2coc(C#C[C@H]3N[C@H](CO)C[C@H]3F)c2)n1:

| conformer | shape | relative energy (kJ/mol) |
| --- | --- | --- |
| 1 | H25-O1-C2-C3 2°; O1-C2-C3-C4 176°; N6-C7-C8-C9 98°; C7-C8-C9-C10 -117°; N16-C17-C18-O19 57°; hydrogen bond O1-H···N24 2.00 Å; hydrogen bond O19-H···N16 2.27 Å | 0.0 |
| 2 | H25-O1-C2-C3 10°; O1-C2-C3-C4 173°; N6-C7-C8-C9 177°; C7-C8-C9-C10 -114°; N16-C17-C18-O19 57°; hydrogen bond O1-H···N24 2.00 Å; hydrogen bond O19-H···N16 2.29 Å | 2.9 |
| 3 | H25-O1-C2-C3 3°; O1-C2-C3-C4 178°; N6-C7-C8-C9 99°; C7-C8-C9-C10 3°; N16-C17-C18-O19 57°; hydrogen bond O1-H···N24 2.00 Å; hydrogen bond O19-H···N16 2.29 Å | 3.9 |
| 4 | H25-O1-C2-C3 1°; O1-C2-C3-C4 180°; N6-C7-C8-C9 -2°; C7-C8-C9-C10 -116°; N16-C17-C18-O19 -50°; hydrogen bond O1-H···N24 2.00 Å; hydrogen bond O19-H···N16 2.24 Å | 5.0 |
| 5 | H25-O1-C2-C3 -179°; O1-C2-C3-C4 -1°; N6-C7-C8-C9 100°; C7-C8-C9-C10 -114°; N16-C17-C18-O19 58°; hydrogen bond O19-H···N16 2.29 Å | 5.4 |

OCc1ccnc(Cc2coc(C#C[C@H]3N[C@H](CO)C[C@@H]3F)c2)n1:

| conformer | shape | relative energy (kJ/mol) |
| --- | --- | --- |
| 1 | H25-O1-C2-C3 0°; O1-C2-C3-C4 179°; N6-C7-C8-C9 -81°; C7-C8-C9-C10 -112°; N16-C17-C18-O19 54°; hydrogen bond O1-H···N24 1.99 Å | 0.0 |
| 2 | H25-O1-C2-C3 -179°; O1-C2-C3-C4 0°; N6-C7-C8-C9 104°; C7-C8-C9-C10 -115°; N16-C17-C18-O19 -58°; hydrogen bond O19-H···N16 2.30 Å | 2.9 |
| 3 | H25-O1-C2-C3 -179°; O1-C2-C3-C4 0°; N6-C7-C8-C9 -98°; C7-C8-C9-C10 115°; N16-C17-C18-O19 -58°; hydrogen bond O19-H···N16 2.29 Å | 3.0 |
| 4 | H25-O1-C2-C3 0°; O1-C2-C3-C4 -178°; N6-C7-C8-C9 -94°; C7-C8-C9-C10 114°; N16-C17-C18-O19 58°; hydrogen bond O1-H···N24 1.99 Å; hydrogen bond O19-H···N16 2.30 Å | 4.9 |
| 5 | H25-O1-C2-C3 1°; O1-C2-C3-C4 179°; N6-C7-C8-C9 -30°; C7-C8-C9-C10 118°; N16-C17-C18-O19 -52°; hydrogen bond O1-H···N24 1.99 Å; hydrogen bond N16-H···O19 2.28 Å | 9.3 |